Tautomeric equilibria, calculated (isolated molecules, 298.15 K, from a machine-learned potential, ±3 kJ/mol)

tautomer A	tautomer B	ΔH (A to B) (kJ/mol)	ΔG (A to B) (kJ/mol)
C=C(O)NC1=Nc2c(cccc2C(F)(F)F)C1	CC(=O)Nc1cc2cccc(C(F)(F)F)c2[nH]1	-99.6	-102.9
CC(=O)NC1=Nc2c(cccc2C(F)(F)F)C1	CC(=O)Nc1cc2cccc(C(F)(F)F)c2[nH]1	-17.1	-16.3
CC(O)=Nc1cc2cccc(C(F)(F)F)c2[nH]1	CC(=O)Nc1cc2cccc(C(F)(F)F)c2[nH]1	-41.4	-43.6
C=C(O)Nc1cc2cccc(C(F)(F)F)c2[nH]1	CC(=O)Nc1cc2cccc(C(F)(F)F)c2[nH]1	-106.7	-108.1
CC(=O)NC1=Nc2c(C)cccc2C1	CC(=O)Nc1cc2cccc(C)c2[nH]1	-14.2	-11.9
CC(O)=Nc1cc2cccc(C)c2[nH]1	CC(=O)Nc1cc2cccc(C)c2[nH]1	-45.2	-47.6
C=C(O)N=C1Cc2cccc(C)c2N1	CC(=O)Nc1cc2cccc(C)c2[nH]1	-109.3	-111.8
CC(=O)N=C1Cc2cccc(C)c2N1	CC(=O)Nc1cc2cccc(C)c2[nH]1	-16.0	-17.2